**Enthalpies of isomers (computed, isolated molecules, 298.15 K)**

**C9H7NO4 (±0.6 kcal/mol)**

isomer: enthalpy above the lowest of these (kcal/mol)
COc1ccc2cc([N+](=O)[O-])oc2c1: 81.8
O=C(O)C(=O)CC(=O)c1ccncc1: 0.0

**C6H9Cl (±0.17 kcal/mol)**

C=CC[C@H]1C[C@H]1Cl: 0.5
C=CC[C@H]1C[C@@H]1Cl: 0.0

**C10H12O5S (±0.7 kcal/mol)**

CS(=O)(=O)[C@H](O)C(=O)OCc1ccccc1: 1.9
CS(=O)(=O)COC(=O)[C@H](O)c1ccccc1: 1.9
CS(=O)(=O)COC(=O)OCc1ccccc1: 0.0

**C7H14N2S (±0.2 kcal/mol)**

C=C[C@H](N)S/C=C\N(C)C: 3.2
C=C[C@H](N)S/C=C/N(C)C: 0.0